Bond dissociation enthalpies, calculated (gas phase, 298.15 K, machine-learned potential, ±0.02 eV):

CC(=O)c1cc(F)nc(C(C)C)c1:

bond,radicals formed,bond dissociation enthalpy (eV)
C-F,CC(=O)c1c[c]nc(C(C)C)c1 + [F],5.463
C-H,CC(=O)c1[c]c(F)nc(C(C)C)c1 + [H],4.966
C-H,CC(=O)c1[c]c(C(C)C)nc(F)c1 + [H],4.932
C-H,[CH2]C(C)c1cc(C(C)=O)cc(F)n1 + [H],4.443
C-C,CC(=O)c1c[c]nc(F)c1 + C[CH]C,4.350
C-H,[CH2]C(=O)c1cc(F)nc(C(C)C)c1 + [H],4.180
C-C,C[C]=O + CC(C)c1c[c]cc(F)n1,4.177
C-C,[CH3] + CC(C)c1cc([C]=O)cc(F)n1,3.743
C-H,C[C](C)c1cc(C(C)=O)cc(F)n1 + [H],3.718
C-C,C[CH]c1cc(C(C)=O)cc(F)n1 + [CH3],3.321

CC(C)(C)c1cc(Br)cc(S)n1:

bond,radicals formed,bond dissociation enthalpy (eV)
C-H,CC(C)(C)c1cc(Br)[c]c(S)n1 + [H],4.995
C-H,CC(C)(C)c1[c]c(Br)cc(S)n1 + [H],4.941
C-H,[CH2]C(C)(C)c1cc(Br)cc(S)n1 + [H],4.441
C-C,C[C](C)C + Sc1cc(Br)c[c]n1,4.225
S-H,CC(C)(C)c1cc(Br)cc([S])n1 + [H],3.750
C-S,CC(C)(C)c1cc(Br)c[c]n1 + [SH],3.660
C-Br,CC(C)(C)c1c[c]cc(S)n1 + [Br],3.524
C-C,[CH3] + C[C](C)c1cc(Br)cc(S)n1,3.292

CC(C)(C)c1cc(Br)nc(C(F)(F)F)c1:

bond,radicals formed,bond dissociation enthalpy (eV)
C-F,CC(C)(C)c1cc(Br)nc([C](F)F)c1 + [F],5.144
C-H,CC(C)(C)c1[c]c(C(F)(F)F)nc(Br)c1 + [H],4.946
C-H,CC(C)(C)c1[c]c(Br)nc(C(F)(F)F)c1 + [H],4.931
C-C,CC(C)(C)c1c[c]nc(Br)c1 + F[C](F)F,4.548
C-H,[CH2]C(C)(C)c1cc(Br)nc(C(F)(F)F)c1 + [H],4.446
C-C,C[C](C)C + FC(F)(F)c1c[c]cc(Br)n1,4.380
C-Br,CC(C)(C)c1c[c]nc(C(F)(F)F)c1 + [Br],3.373
C-C,[CH3] + C[C](C)c1cc(Br)nc(C(F)(F)F)c1,3.299